Bond lengths and angles, computed (isolated molecules, atoms numbered as in the SMILES, hydrogens last):

**N=C(CF)C(N)=O**

bond: length (Å)
N1=C2: 1.268
C2-C3: 1.502
C3-F4: 1.381
C2-C5: 1.508
C5-N6: 1.343
C5=O7: 1.220

angle: value (degrees)
N1-C2-C3: 125.8
N1-C2-C5: 119.8
C3-C2-C5: 114.4
C2-C3-F4: 109.2
C2-C5-N6: 114.4
C2-C5-O7: 120.0
N6-C5-O7: 125.6

**C1CC[C@@H]2CC[C@H]3CCNCC[C@]23CC1**

bond: length (Å)
C1-C2: 1.532
C2-C3: 1.542
C3-C4: 1.518
C4-C5: 1.527
C5-C6: 1.526
C6-C7: 1.526
C7-C8: 1.518
C8-C9: 1.541
C9-N10: 1.463
N10-C11: 1.465
C11-C12: 1.528
C12-C13: 1.535
C13-C14: 1.535
C14-C15: 1.532
C15-C1: 1.534
C13-C4: 1.562
C13-C7: 1.561

angle: value (degrees)
C2-C1-C15: 115.5
C1-C2-C3: 116.2
C2-C3-C4: 114.4
C3-C4-C5: 116.0
C3-C4-C13: 117.4
C5-C4-C13: 105.8
C4-C5-C6: 101.7
C5-C6-C7: 101.3
C6-C7-C8: 116.5
C6-C7-C13: 105.8
C8-C7-C13: 117.1
C7-C8-C9: 113.1
C8-C9-N10: 113.2
C9-N10-C11: 114.3

**CCOc1cnc(C(C)(C)C#N)nn1**

bond: length (Å)
C1-C2: 1.506
C2-O3: 1.441
O3-C4: 1.332
C4:C5: 1.415
C5:N6: 1.304
N6:C7: 1.357
C7-C8: 1.520
C8-C9: 1.529
C8-C10: 1.536
C8-C11: 1.474
C11#N12: 1.156
C7:N13: 1.313
N13:N14: 1.350
N14:C4: 1.312

angle: value (degrees)
C1-C2-O3: 106.7
C2-O3-C4: 116.5
O3-C4-C5: 117.1
O3-C4-N14: 121.0
C5-C4-N14: 121.9
C4-C5-N6: 120.1
C5-N6-C7: 115.4
N6-C7-C8: 115.9
N6-C7-N13: 126.0
C8-C7-N13: 118.1
C7-C8-C9: 112.3
C7-C8-C10: 108.7
C7-C8-C11: 107.9
C9-C8-C10: 110.5

**Nc1ccc(/C=C/[C@@H](O)CO)cc1**

bond: length (Å)
N1-C2: 1.394
C2:C3: 1.394
C3:C4: 1.388
C4:C5: 1.396
C5-C6: 1.464
C6=C7: 1.339
C7-C8: 1.493
C8-O9: 1.434
C8-C10: 1.518
C10-O11: 1.413
C5:C12: 1.400
C12:C13: 1.383
C13:C2: 1.399

angle: value (degrees)
N1-C2-C3: 120.9
N1-C2-C13: 120.5
C3-C2-C13: 118.5
C2-C3-C4: 120.3
C3-C4-C5: 121.7
C4-C5-C6: 119.4
C4-C5-C12: 117.5
C6-C5-C12: 123.1
C5-C6-C7: 127.0
C6-C7-C8: 122.5
C7-C8-O9: 111.0
C7-C8-C10: 113.1
O9-C8-C10: 104.5
C8-C10-O11: 111.5

**Nc1ccc(/C=C\[C@@H](O)CO)cc1**

bond: length (Å)
N1-C2: 1.394
C2:C3: 1.396
C3:C4: 1.387
C4:C5: 1.398
C5-C6: 1.468
C6=C7: 1.342
C7-C8: 1.495
C8-O9: 1.433
C8-C10: 1.517
C10-O11: 1.411
C5:C12: 1.400
C12:C13: 1.385
C13:C2: 1.397

angle: value (degrees)
N1-C2-C3: 120.8
N1-C2-C13: 120.7
C3-C2-C13: 118.5
C2-C3-C4: 120.7
C3-C4-C5: 121.3
C4-C5-C6: 123.8
C4-C5-C12: 117.4
C6-C5-C12: 118.8
C5-C6-C7: 128.3
C6-C7-C8: 127.4
C7-C8-O9: 110.1
C7-C8-C10: 112.3
O9-C8-C10: 104.4
C8-C10-O11: 111.4

**SCSCC1CCC1**

bond: length (Å)
S1-C2: 1.811
C2-S3: 1.799
S3-C4: 1.807
C4-C5: 1.509
C5-C6: 1.543
C6-C7: 1.545
C7-C8: 1.544
C8-C5: 1.548

angle: value (degrees)
S1-C2-S3: 116.2
C2-S3-C4: 101.0
S3-C4-C5: 114.3
C4-C5-C6: 119.2
C4-C5-C8: 117.9
C6-C5-C8: 88.2
C5-C6-C7: 88.2
C6-C7-C8: 88.3
C7-C8-C5: 88.0